# Conformers (computed, isolated molecules, atoms numbered as in the SMILES, hydrogens last, ±0.1 kcal/mol)

## C=CC/C=C/C(=C)c1cccs1

conformer,shape,relative energy (kcal/mol)
1,C1-C2-C3-C4 -115°; C2-C3-C4-C5 -117°; C4-C5-C6-C7 167°; C5-C6-C8-C9 -43°,0.00
2,C1-C2-C3-C4 -11°; C2-C3-C4-C5 119°; C4-C5-C6-C7 -168°; C5-C6-C8-C9 45°,0.13
3,C1-C2-C3-C4 120°; C2-C3-C4-C5 -120°; C4-C5-C6-C7 167°; C5-C6-C8-C9 -46°,0.43
4,C1-C2-C3-C4 118°; C2-C3-C4-C5 -11°; C4-C5-C6-C7 168°; C5-C6-C8-C9 132°,0.55
5,C1-C2-C3-C4 -118°; C2-C3-C4-C5 -117°; C4-C5-C6-C7 -41°; C5-C6-C8-C9 152°,1.45

## C=CC/C=C\C(=C)c1cccs1

conformer,shape,relative energy (kcal/mol)
1,C1-C2-C3-C4 10°; C2-C3-C4-C5 -107°; C4-C5-C6-C7 50°; C5-C6-C8-C9 18°,0.00
2,C1-C2-C3-C4 115°; C2-C3-C4-C5 124°; C4-C5-C6-C7 55°; C5-C6-C8-C9 18°,0.76
3,C1-C2-C3-C4 127°; C2-C3-C4-C5 -110°; C4-C5-C6-C7 50°; C5-C6-C8-C9 -154°,1.38
4,C1-C2-C3-C4 15°; C2-C3-C4-C5 -119°; C4-C5-C6-C7 -57°; C5-C6-C8-C9 152°,1.57